A distorted molecule: calculated positions (Å) and forces (eV/Å, ±0.009); atoms in the order of the SMILES, hydrogens last

**CO[C@@H]1O[C@@H]1c1ccc(C#N)cc1**

Energy above the relaxed shape: 4.325 eV

22
positions, forces
C 0.538 3.497 0.808 -3.327 -5.879 -2.605
O 0.901 1.995 0.531 -1.516 2.470 4.110
C 1.362 1.789 -0.648 1.435 -0.524 -3.074
O 0.509 1.848 -1.713 -2.701 -1.920 -1.011
C 1.105 0.468 -1.290 -3.042 4.378 1.877
C 0.245 -0.539 -0.712 0.174 0.136 1.528
C -1.107 -0.252 -0.154 2.525 -2.049 -1.445
C -1.813 -1.276 0.362 1.431 -0.657 2.110
C -1.099 -2.536 0.646 -6.689 2.171 0.683
C -1.862 -3.543 1.253 -4.320 -6.520 5.879
N -2.439 -4.392 1.986 3.587 5.446 -4.940
C 0.053 -2.793 0.223 9.919 1.630 -4.610
C 0.968 -1.691 -0.462 -8.357 -1.163 2.789
H 0.192 3.516 1.765 -0.707 0.227 2.387
H -0.166 3.747 0.037 -0.879 0.038 0.096
H 1.335 3.957 0.555 5.706 3.491 -0.749
H 2.142 2.340 -1.122 2.049 0.502 1.366
H 1.664 0.245 -2.066 3.010 -1.605 -3.139
H -1.496 0.697 -0.287 -0.614 1.651 -0.239
H -2.696 -1.118 0.960 -0.496 0.041 -0.504
H 0.615 -3.691 0.112 -0.498 -1.068 0.940
H 1.785 -1.995 -0.946 3.310 -0.798 -1.448